# Proton affinities (computed, gas phase, 298.15 K, machine-learned potential, ±0.03 eV)

## CP(C)c1oc(C#Cc2nnno2)cc1SCB(O)O

{"ion_formed": "C[PH+](C)c1oc(C#Cc2nnno2)cc1SCB(O)O", "atom": "P", "proton_affinity_ev": 9.508}
{"ion_formed": "CP(C)c1oc(C#Cc2[nH+]nno2)cc1SCB(O)O", "atom": "N", "proton_affinity_ev": 8.837}
{"ion_formed": "CP(C)c1oc(C#Cc2nnno2)cc1[SH+]CB(O)O", "atom": "S", "proton_affinity_ev": 8.643}
{"ion_formed": "CP(C)c1oc(C#Cc2n[nH+]no2)cc1SCB(O)O", "atom": "N", "proton_affinity_ev": 8.321}
{"ion_formed": "CP(C)c1oc(C#Cc2nn[nH+]o2)cc1SCB(O)O", "atom": "N", "proton_affinity_ev": 8.004}

## CP(C)n1cnc(F)n1

{"ion_formed": "CP(C)n1c[nH+]c(F)n1", "atom": "N", "proton_affinity_ev": 9.192}
{"ion_formed": "C[PH+](C)n1cnc(F)n1", "atom": "P", "proton_affinity_ev": 8.928}
{"ion_formed": "CP(C)n1cnc(F)[nH+]1", "atom": "N", "proton_affinity_ev": 8.841}